Calculated electron affinities of radicals (gas phase, 298.15 K, ±2 kJ/mol)

| radical | anion | electron affinity (kJ/mol) |
| --- | --- | --- |
| C#CCN[CH]S(C)(=O)=O | C#CCN[CH-]S(C)(=O)=O | 159 |
| C#CC[N]CS(C)(=O)=O | C#CC[N-]CS(C)(=O)=O | 205 |
| C#CCNC[S] | C#CCNC[S-] | 224 |
| C#CCNCS([CH2])(=O)=O | C#CCNCS([CH2-])(=O)=O | 242 |
| [C]#CCNCSC | [C-]#CCNCSC | 304 |
| [C]#CCNCS | [C-]#CCNCS | 321 |
| [C]#CCNCS(C)(=O)=O | [C-]#CCNCS(C)(=O)=O | 333 |